**Computed proton affinities (gas phase, 298.15 K, from a machine-learned potential, ±0.5 kcal/mol)**

CC1(NO)CCCCC1

ion formed	atom	proton affinity (kcal/mol)
CC1([NH2+]O)CCCCC1	N	217.6
CC1(N[OH2+])CCCCC1	O	186.6

CC(=O)OCBC1CO1

ion formed	atom	proton affinity (kcal/mol)
CC(=[OH+])OCBC1CO1	O	200.9
CC(=O)[OH+]CBC1CO1	O	182.6

CCN1CC1N(C)C

ion formed	atom	proton affinity (kcal/mol)
CC[NH+]1CC1N(C)C	N	231.1
CCN1CC1[NH+](C)C	N	230.1

CSCC(=O)CCN

ion formed	atom	proton affinity (kcal/mol)
CSCC(=O)CC[NH3+]	N	226.4
C[SH+]CC(=O)CCN	S	205.6